## Calculated heats of reaction (isolated molecules, 298.15 K, from a machine-learned potential, ±3 kJ/mol)

reaction	reaction enthalpy (kJ/mol)	ΔG (kJ/mol)
CC(C)(C)COc1cccc(O)c1 + ClCl ⇌ CC(C)(C)C(Cl)Oc1cccc(O)c1 + Cl	-133	-129
CC(C)(C)COc1cccc(O)c1 + ClCl ⇌ CC(C)(C)COc1ccc(Cl)c(O)c1 + Cl	-128	-124
CC(C)(C)COc1cccc(S)c1 + C ⇌ CC(C)(C)C + COc1cccc(S)c1	25	21
CC(C)(C)COc1cccc(S)c1 + ClCl ⇌ CC(C)(C)COc1cc(S)ccc1Cl + Cl	-117	-115